**Enthalpies of isomers (calculated, isolated molecules, 298.15 K, machine-learned potential, ±0.01 eV)**

**C15H20N2O3S3**

isomer	enthalpy above the lowest of these (eV)
C[C@@H]([C@H]1CCCS1)N(Cc1cscc1S(N)(=O)=O)c1ccoc1	0.000
C[C@@H]([C@@H]1CCCS1)N(Cc1cscc1S(N)(=O)=O)c1ccoc1	0.015

**C12H16O**

isomer	enthalpy above the lowest of these (eV)
CO[C@@H]1CC[C@H]1c1ccc(C)cc1	0.000
CO[C@@H]1CC[C@@H]1c1ccc(C)cc1	0.102

**C8H14O4**

isomer	enthalpy above the lowest of these (eV)
O=C(O)C[C@@H](O)[C@@H](O)CC1CC1	0.000
O=C(O)C[C@@H](O)[C@H](O)CC1CC1	0.104